Geometry (computed, isolated molecules, Å, at the energy minimum)

15
C6H6FNS
N 0.570 -2.043 0.604
C 0.128 0.889 0.874
C -0.257 -1.308 -0.380
C -0.256 2.256 0.800
C -0.438 0.132 -0.112
C -1.102 2.508 -0.241
F 2.135 -1.054 -0.836
C 1.065 -1.874 -0.725
H -1.548 3.445 -0.527
H 0.079 3.015 1.490
S -1.434 1.088 -1.138
H -1.114 -1.820 -0.800
H 0.789 0.467 1.615
H 0.231 -2.981 0.767
H 1.152 -2.720 -1.392
SMILES: F[C@H]1N[C@H]1c1cccs1

15
C6H6FNS
H -3.507 -0.824 0.684
H -1.941 -1.144 2.768
C -2.439 -0.697 0.715
C -1.603 -0.860 1.783
C 1.163 0.084 -0.569
H 0.640 2.195 -1.175
S -1.587 -0.261 -0.704
C 1.363 1.393 -1.219
H 2.071 -0.365 -0.187
C -0.083 -0.277 0.129
F 2.639 1.868 -1.265
C -0.245 -0.616 1.445
H 1.895 -0.070 -2.504
N 1.057 0.262 -2.042
H 0.578 -0.685 2.141
SMILES: F[C@H]1N[C@@H]1c1cccs1

11
C3H5BrFN
H -2.147 -0.127 0.349
H 0.749 -1.969 -0.580
C 1.223 -0.004 -0.316
C -0.021 -0.311 0.413
F -1.312 1.447 1.276
H -1.273 1.020 -0.696
H 2.170 -0.254 0.136
H 0.100 -0.789 1.378
Br 1.412 1.539 -1.426
C -1.264 0.505 0.262
N 0.363 -1.058 -0.796
SMILES: FC[C@H]1N[C@H]1Br

21
C7H12FN
H -1.129 -1.885 2.908
H -2.572 -0.957 1.090
C -1.554 -0.617 1.234
H 0.095 2.012 -1.596
H 0.296 -1.116 2.181
H -1.723 0.588 -0.565
H 2.770 0.524 -1.421
H 1.400 2.391 -0.454
H 1.855 0.821 -2.910
C 0.906 1.591 -1.001
C 1.771 0.628 -1.844
C 0.849 -0.523 -1.386
C 0.410 0.365 -0.199
H 0.022 -0.665 -2.084
H 1.290 -1.490 -1.158
C -1.022 0.323 0.221
H 1.060 0.202 0.660
C -0.670 -1.569 1.972
H -2.238 1.285 1.575
F -0.465 -2.708 1.202
N -1.350 0.800 1.575
SMILES: FC[C@H]1N[C@H]1C1CCC1

16
C5H8FNO
C -0.353 0.382 0.866
N 0.780 -0.424 1.330
C -0.237 1.132 -0.419
H -1.165 1.310 -0.949
H 1.618 2.167 0.144
H -0.854 0.935 1.650
O 0.856 0.775 -1.269
H -1.021 -1.534 1.710
C -0.463 -1.091 0.896
H 0.751 2.897 -1.307
H 1.447 -0.468 0.561
F -1.765 -1.903 -0.889
H 0.182 -1.440 -1.123
C -0.471 -1.882 -0.373
H -0.179 -2.915 -0.193
C 0.873 2.060 -0.634
SMILES: FC[C@H]1N[C@H]1[C@H]1CO1

16
C5H8FNO
C -0.617 -0.527 0.175
C -1.452 0.706 0.184
H 2.541 -1.613 -0.688
H -0.788 -1.200 1.007
H -2.521 0.551 0.287
O -1.107 1.686 -0.795
C 1.798 -1.395 0.078
F 2.453 -0.764 1.130
H -0.734 -0.626 -1.853
N -0.386 -1.218 -1.105
H 1.034 0.431 -0.886
H 1.373 -2.327 0.447
H -1.554 2.762 0.982
C 0.719 -0.504 -0.442
C -0.899 1.997 0.589
H 0.139 2.041 0.891
SMILES: FC[C@H]1N[C@@H]1[C@H]1CO1